# Calculated reaction thermochemistry (gas phase, 298.15 K, from a machine-learned potential, ±0.6 kcal/mol)

reaction: type; heat of reaction (kcal/mol); ΔG (kcal/mol)
CC(C)(S)C[N+](=O)[O-] + ClCl = CC(C)(S)C(Cl)[N+](=O)[O-] + Cl: chlorination of a saturated carbon; -24.5; -23.6
CC(C)(S)C[N+](=O)[O-] + C = CC + CC(S)C[N+](=O)[O-]: exchange of groups with methane; 4.8; 3.2